**Pair of linked rings of single atoms of Br and K, K10Br14, computed**

Start (Å):
K 6.52 -0.05 -0.00
Br 5.40 3.18 -0.03
Br 3.03 5.42 0.05
K 0.15 6.45 0.09
K -3.27 5.75 -0.06
K -5.56 3.10 0.10
K -6.21 -0.04 -0.15
Br -5.55 -3.14 -0.10
Br -3.40 -5.69 -0.08
Br 0.07 -6.37 -0.13
K 3.06 -5.35 -0.09
Br 5.51 -3.15 0.01
Br 13.34 -0.06 -0.04
Br 12.09 0.02 3.21
K 9.69 0.09 5.37
Br 6.66 0.08 6.32
Br 3.24 0.08 5.81
Br 1.13 -0.04 3.22
K 0.51 0.01 -0.04
Br 1.16 0.05 -3.21
Br 3.29 0.10 -5.76
Br 6.72 -0.04 -6.33
K 9.76 -0.03 -5.34
K 12.08 -0.02 -3.22

Relaxed: K7Br13, K2 and KBr
Energy released: 1949 kJ/mol, ±2%

Relaxed positions (Å):
K 3.40 -0.09 -3.77
Br 6.88 -1.54 2.27
Br 8.83 2.38 -2.10
K 5.72 3.10 -2.72
K -3.03 2.45 0.47
K -4.04 -2.24 1.63
K -9.21 -7.45 -2.71
Br -7.48 -5.97 -1.01
Br 3.58 -3.27 -2.76
Br 1.79 -1.60 -1.32
K 4.57 -2.40 0.32
Br 5.71 0.01 -1.39
Br 8.60 2.46 3.48
Br 6.57 3.27 2.08
K 6.26 0.57 4.43
Br 3.92 1.36 6.53
Br 3.04 0.24 4.46
Br 2.25 -0.94 2.28
K 3.14 1.21 0.04
Br 4.69 3.98 0.57
Br 2.50 2.71 -2.56
Br 5.67 1.26 -5.42
K 7.88 0.00 -3.76
K 8.18 0.85 0.56

Heated to 2200 K, 1.5 ps at each temperature: K10Br12 and Br2

**Wheel of single atoms of C, H, N and O, C7H6N6O8**

Start (Å):
O 3.75 0.00 -0.01
C 3.36 1.29 0.04
N 2.82 2.30 0.05
N 1.83 3.26 0.01
O 0.70 3.57 0.05
O -0.68 3.47 0.09
O -1.95 3.30 0.12
O -2.81 2.31 -0.04
H -3.48 1.30 0.02
C -3.78 -0.04 -0.12
C -3.44 -1.20 -0.12
H -2.90 -2.33 0.06
O -1.81 -3.23 0.09
H -0.59 -3.65 -0.03
N 0.62 -3.64 -0.09
H 1.97 -3.28 -0.03
O 2.85 -2.37 0.01
N 3.40 -1.36 -0.01
O -2.43 -0.02 0.04
C -1.24 -0.03 0.02
H 0.10 0.03 0.03
N 1.32 0.04 0.11
C 2.54 -0.02 -0.05
C -0.01 -2.54 0.05
N 0.06 -1.19 0.02
C 0.09 1.19 0.11
H 0.10 2.51 -0.03

Relaxed: C7H6N5O4, O3 and NO
Energy released: 1220 kcal/mol, ±2%

Heated to 2200 K, 1.5 ps at each temperature: C3H2N3O2, C2H2N2O2, C2H2, O3 and NO